## Bonds broken and formed (computed, gas phase, 298.15 K, bond dissociation enthalpies in kJ/mol, from a machine-learned potential, ±2 kJ/mol)

CC(C)c1nc(N)co1 + Br -> CC(Br)c1nc(N)co1 + C
Broken: C-C in CC(C)c1nc(N)co1 311.4, Br-H in Br 364.7
Formed: C-Br in CC(Br)c1nc(N)co1 228.5, C-H in C 438.0
ΔH = 676.1 - 666.5 = 9.6 kJ/mol

CCc1coc(C(=O)O)n1 + ClCl -> Cl + O=C(O)c1nc(CCCl)co1
Broken: H-C in CCc1coc(C(=O)O)n1 427.9, Cl-Cl in ClCl 242.0
Formed: H-Cl in Cl 431.1, C-Cl in O=C(O)c1nc(CCCl)co1 356.3
ΔH = 669.9 - 787.4 = -117.5 kJ/mol

CCc1coc(C)n1 + N -> CCc1coc(N)n1 + C
Broken: C-C in CCc1coc(C)n1 473.2, N-H in N 448.6
Formed: C-N in CCc1coc(N)n1 479.9, C-H in C 438.0
ΔH = 921.8 - 917.9 = 3.9 kJ/mol

CCc1coc(C2CC2)n1 + OO -> OCc1coc(C2CC2)n1 + CO
Broken: C-C in CCc1coc(C2CC2)n1 328.9, O-O in OO 209.5
Formed: C-O in OCc1coc(C2CC2)n1 345.0, C-O in CO 384.1
ΔH = 538.4 - 729.1 = -190.7 kJ/mol

CCc1coc(CC)n1 + BrBr -> CCc1coc(Br)n1 + CCBr
Broken: C-C in CCc1coc(CC)n1 468.4, Br-Br in BrBr 192.5
Formed: C-Br in CCc1coc(Br)n1 351.3, C-Br in CCBr 296.5
ΔH = 660.9 - 647.8 = 13.1 kJ/mol

CCc1coc(N)n1 + F -> CCF + Nc1ncco1
Broken: C-C in CCc1coc(N)n1 462.0, F-H in F 570.3
Formed: C-F in CCF 473.2, C-H in Nc1ncco1 497.2
ΔH = 1032.3 - 970.4 = 61.9 kJ/mol